## Conformers of CO[C@@H]1[C@H](OC(=O)n2cncc2[Si](C)(C)CN)CC[C@@H]1P(C)C, computed (gas phase, atoms numbered as in the SMILES, hydrogens last, from a machine-learned potential, ±0.4 kJ/mol)

| conformer | shape | ΔE (kJ/mol) |
| --- | --- | --- |
| 1 | C1-O2-C3-C4 -145°; C3-C4-O5-C6 62°; C4-O5-C6-O7 3°; O5-C6-N8-C9 180°; C11-C12-Si13-C14 123°; hydrogen bond N17-H···O2 2.19 Å | 0.00 |
| 2 | C1-O2-C3-C4 -98°; C3-C4-O5-C6 76°; C4-O5-C6-O7 2°; O5-C6-N8-C9 -1°; C11-C12-Si13-C14 -1° | 1.90 |
| 3 | C1-O2-C3-C4 -101°; C3-C4-O5-C6 82°; C4-O5-C6-O7 0°; O5-C6-N8-C9 174°; C11-C12-Si13-C14 3° | 2.51 |
| 4 | C1-O2-C3-C4 -154°; C3-C4-O5-C6 88°; C4-O5-C6-O7 18°; O5-C6-N8-C9 6°; C11-C12-Si13-C14 116° | 2.68 |
| 5 | C1-O2-C3-C4 -95°; C3-C4-O5-C6 77°; C4-O5-C6-O7 2°; O5-C6-N8-C9 4°; C11-C12-Si13-C14 -122° | 3.64 |